Bond strengths, computed (gas phase, 298.15 K, ±2 kJ/mol)

CC(=O)OC=CCC(F)(F)F

bond	radicals formed	bond dissociation enthalpy (kJ/mol)
C-O	C[C]=O (acetyl radical) + [O]C=CCC(F)(F)F	313.0
C-C	[CH2]C=COC(C)=O + F[C](F)F	357.3
C-H	CC(=O)OC=C[CH]C(F)(F)F + [H] (hydrogen atom)	372.4
C-C	[CH3] (methyl radical) + O=[C]OC=CCC(F)(F)F	398.8
C-H	[CH2]C(=O)OC=CCC(F)(F)F + [H] (hydrogen atom)	411.6
C-O	CC([O])=O + [CH]=CCC(F)(F)F	422.5
C-C	[CH]=COC(C)=O + [CH2]C(F)(F)F	445.5
C-H	CC(=O)OC=[C]CC(F)(F)F + [H] (hydrogen atom)	474.2
C-H	CC(=O)O[C]=CCC(F)(F)F + [H] (hydrogen atom)	475.1
C-F	CC(=O)OC=CC[C](F)F + [F] (fluorine atom)	535.3

CSC(N)C(=O)NCOC(C)=O

bond	radicals formed	bond dissociation enthalpy (kJ/mol)
C-S	C[S] + CC(=O)OCNC(=O)[CH]N	252.3
C-S	[CH3] (methyl radical) + CC(=O)OCNC(=O)C(N)[S]	318.3
C-N	CS[CH]C(=O)NCOC(C)=O + [NH2] (amino radical)	320.5
C-H	CS[C](N)C(=O)NCOC(C)=O + [H] (hydrogen atom)	331.3
C-C	CS[CH]N + CC(=O)OCN[C]=O	336.2
C-O	[CH2]NC(=O)C(N)SC + CC([O])=O	361.8
C-H	[CH2]SC(N)C(=O)NCOC(C)=O + [H] (hydrogen atom)	395.6
C-C	CSC(N)C(=O)NCO[C]=O + [CH3] (methyl radical)	398.9
C-H	CSC(N)C(=O)N[CH]OC(C)=O + [H] (hydrogen atom)	414.9
C-N	CSC(N)C([NH])=O + [CH2]OC(C)=O	418.2
C-H	[CH2]C(=O)OCNC(=O)C(N)SC + [H] (hydrogen atom)	420.5
C-O	CSC(N)C(=O)NC[O] + C[C]=O (acetyl radical)	423.2
C-N	CSC(N)[C]=O + CC(=O)OC[NH]	424.2
N-H	CSC([NH])C(=O)NCOC(C)=O + [H] (hydrogen atom)	424.8
N-H	CSC(N)C(=O)[N]COC(C)=O + [H] (hydrogen atom)	468.3

NC(O)Cc1ccc([N+](=O)[O-])cc1

bond	radicals formed	bond dissociation enthalpy (kJ/mol)
C-N	NC(O)Cc1cc[c]cc1 + O=[N+][O-]	307.7
C-C	N[CH]O + [CH2]c1ccc([N+](=O)[O-])cc1	313.3
C-N	[NH2] (amino radical) + O=[N+]([O-])c1ccc(C[CH]O)cc1	373.3
C-H	NC(O)[CH]c1ccc([N+](=O)[O-])cc1 + [H] (hydrogen atom)	375.0
C-H	N[C](O)Cc1ccc([N+](=O)[O-])cc1 + [H] (hydrogen atom)	392.6
C-O	N[CH]Cc1ccc([N+](=O)[O-])cc1 + [OH] (hydroxyl radical)	393.7
N-H	[NH]C(O)Cc1ccc([N+](=O)[O-])cc1 + [H] (hydrogen atom)	426.9
C-C	[CH2]C(N)O + O=[N+]([O-])c1cc[c]cc1	440.6
O-H	NC([O])Cc1ccc([N+](=O)[O-])cc1 + [H] (hydrogen atom)	443.8
C-H	NC(O)Cc1[c]cc([N+](=O)[O-])cc1 + [H] (hydrogen atom)	474.6
C-H	NC(O)Cc1c[c]c([N+](=O)[O-])cc1 + [H] (hydrogen atom)	482.5

CS(=O)(=O)c1cc(Cl)on1

bond	radicals formed	bond dissociation enthalpy (kJ/mol)
C-S	[CH3] (methyl radical) + O=[S](=O)c1cc(Cl)on1	319.0
C-S	C[S](=O)=O + Clc1c[c]no1	337.7
C-Cl	CS(=O)(=O)c1c[c]on1 + [Cl] (chlorine atom)	417.1
C-H	[CH2]S(=O)(=O)c1cc(Cl)on1 + [H] (hydrogen atom)	440.5
C-H	CS(=O)(=O)c1[c]c(Cl)on1 + [H] (hydrogen atom)	521.0